Enthalpies of homolysis, computed (gas phase, 298.15 K, machine-learned potential, ±0.6 kcal/mol):

CS(=O)(=O)c1ccc(C(F)(F)F)[nH]1:

| bond | radicals formed | enthalpy of homolysis (kcal/mol) |
| --- | --- | --- |
| C-S | methyl radical ([CH3]) + O=[S](=O)c1ccc(C(F)(F)F)[nH]1 | 73.1 |
| C-S | C[S](=O)=O + FC(F)(F)c1cc[c][nH]1 | 89.1 |
| C-C | CS(=O)(=O)c1cc[c][nH]1 + F[C](F)F | 115.4 |
| C-F | CS(=O)(=O)c1ccc([C](F)F)[nH]1 + fluorine atom ([F]) | 119.0 |
| C-H | [CH2]S(=O)(=O)c1ccc(C(F)(F)F)[nH]1 + hydrogen atom ([H]) | 103.9 |
| C-H | CS(=O)(=O)c1[c]cc(C(F)(F)F)[nH]1 + hydrogen atom ([H]) | 121.2 |
| C-H | CS(=O)(=O)c1c[c]c(C(F)(F)F)[nH]1 + hydrogen atom ([H]) | 120.9 |
| N-H | CS(=O)(=O)C1=CC=C(C(F)(F)F)[N]1 + hydrogen atom ([H]) | 99.5 |

CS(=O)(=O)c1ccc(OC(F)(F)F)[nH]1:

| bond | radicals formed | enthalpy of homolysis (kcal/mol) |
| --- | --- | --- |
| C-S | methyl radical ([CH3]) + O=[S](=O)c1ccc(OC(F)(F)F)[nH]1 | 72.9 |
| C-S | C[S](=O)=O + FC(F)(F)Oc1cc[c][nH]1 | 90.2 |
| C-O | CS(=O)(=O)c1cc[c][nH]1 + [O]C(F)(F)F | 114.3 |
| C-O | CS(=O)(=O)c1ccc([O])[nH]1 + F[C](F)F | 65.4 |
| C-F | CS(=O)(=O)c1ccc(O[C](F)F)[nH]1 + fluorine atom ([F]) | 128.0 |
| C-H | [CH2]S(=O)(=O)c1ccc(OC(F)(F)F)[nH]1 + hydrogen atom ([H]) | 103.7 |
| C-H | CS(=O)(=O)c1[c]cc(OC(F)(F)F)[nH]1 + hydrogen atom ([H]) | 120.9 |
| C-H | CS(=O)(=O)c1c[c]c(OC(F)(F)F)[nH]1 + hydrogen atom ([H]) | 121.4 |
| N-H | CS(=O)(=O)C1=CC=C(OC(F)(F)F)[N]1 + hydrogen atom ([H]) | 89.8 |

CS(=O)(=O)c1ccc([N+](=O)[O-])[nH]1:

| bond | radicals formed | enthalpy of homolysis (kcal/mol) |
| --- | --- | --- |
| C-S | methyl radical ([CH3]) + O=[N+]([O-])c1ccc([S](=O)=O)[nH]1 | 73.3 |
| C-S | C[S](=O)=O + O=[N+]([O-])c1cc[c][nH]1 | 87.5 |
| C-H | [CH2]S(=O)(=O)c1ccc([N+](=O)[O-])[nH]1 + hydrogen atom ([H]) | 103.9 |
| C-H | CS(=O)(=O)c1[c]cc([N+](=O)[O-])[nH]1 + hydrogen atom ([H]) | 121.2 |
| C-H | CS(=O)(=O)c1c[c]c([N+](=O)[O-])[nH]1 + hydrogen atom ([H]) | 121.9 |
| N-H | CS(=O)(=O)C1=CC=C([N+](=O)[O-])[N]1 + hydrogen atom ([H]) | 100.9 |
| C-N | CS(=O)(=O)c1cc[c][nH]1 + O=[N+][O-] | 77.7 |

CS(=O)(=O)c1ccc[nH]1:

| bond | radicals formed | enthalpy of homolysis (kcal/mol) |
| --- | --- | --- |
| C-S | methyl radical ([CH3]) + O=[S](=O)c1ccc[nH]1 | 72.3 |
| C-S | C[S](=O)=O + [c]1ccc[nH]1 | 91.0 |
| C-H | [CH2]S(=O)(=O)c1ccc[nH]1 + hydrogen atom ([H]) | 103.5 |
| C-H | CS(=O)(=O)c1[c]cc[nH]1 + hydrogen atom ([H]) | 120.6 |
| C-H | CS(=O)(=O)c1c[c]c[nH]1 + hydrogen atom ([H]) | 119.8 |
| C-H | CS(=O)(=O)c1cc[c][nH]1 + hydrogen atom ([H]) | 120.0 |
| N-H | CS(=O)(=O)C1=CC=C[N]1 + hydrogen atom ([H]) | 98.2 |

CS(=O)c1ccc(-c2ccc(Cl)cc2)[nH]1:

| bond | radicals formed | enthalpy of homolysis (kcal/mol) |
| --- | --- | --- |
| C-S | methyl radical ([CH3]) + O=[S]c1ccc(-c2ccc(Cl)cc2)[nH]1 | 49.4 |
| C-S | C[S]=O + Clc1ccc(-c2cc[c][nH]2)cc1 | 73.7 |
| C-C | CS(=O)c1cc[c][nH]1 + Clc1cc[c]cc1 | 127.1 |
| C-Cl | CS(=O)c1ccc(-c2cc[c]cc2)[nH]1 + chlorine atom ([Cl]) | 97.2 |
| C-H | [CH2]S(=O)c1ccc(-c2ccc(Cl)cc2)[nH]1 + hydrogen atom ([H]) | 102.8 |
| C-H | CS(=O)c1[c]cc(-c2ccc(Cl)cc2)[nH]1 + hydrogen atom ([H]) | 119.9 |
| C-H | CS(=O)c1c[c]c(-c2ccc(Cl)cc2)[nH]1 + hydrogen atom ([H]) | 118.9 |
| C-H | CS(=O)c1ccc(-c2[c]cc(Cl)cc2)[nH]1 + hydrogen atom ([H]) | 112.3 |
| C-H | CS(=O)c1ccc(-c2c[c]c(Cl)cc2)[nH]1 + hydrogen atom ([H]) | 114.5 |
| N-H | CS(=O)C1=CC=C(c2ccc(Cl)cc2)[N]1 + hydrogen atom ([H]) | 88.0 |

CSc1ccc(-c2cccs2)[nH]1:

| bond | radicals formed | enthalpy of homolysis (kcal/mol) |
| --- | --- | --- |
| C-S | methyl radical ([CH3]) + [S]c1ccc(-c2cccs2)[nH]1 | 55.7 |
| C-S | C[S] + [c]1ccc(-c2cccs2)[nH]1 | 94.5 |
| C-C | CSc1cc[c][nH]1 + [c]1cccs1 | 130.8 |
| C-H | [CH2]Sc1ccc(-c2cccs2)[nH]1 + hydrogen atom ([H]) | 94.9 |
| C-H | CSc1[c]cc(-c2cccs2)[nH]1 + hydrogen atom ([H]) | 119.8 |
| C-H | CSc1c[c]c(-c2cccs2)[nH]1 + hydrogen atom ([H]) | 119.3 |
| C-H | CSc1ccc(-c2[c]ccs2)[nH]1 + hydrogen atom ([H]) | 116.0 |
| C-H | CSc1ccc(-c2c[c]cs2)[nH]1 + hydrogen atom ([H]) | 115.4 |
| C-H | CSc1ccc(-c2cc[c]s2)[nH]1 + hydrogen atom ([H]) | 117.6 |
| N-H | CSC1=CC=C(c2cccs2)[N]1 + hydrogen atom ([H]) | 80.6 |